## Conformers, computed (gas phase, atoms numbered as in the SMILES, hydrogens last, ±0.1 kcal/mol)

### CN(/C=C/[C@@H]1CO1)CCC(=O)O

conformer: shape, relative energy (kcal/mol)
- 1: C1-N2-C3-C4 6°; C3-C4-C5-C6 -159°; C1-N2-C8-C9 65°; N2-C8-C9-C10 65°; C8-C9-C10-O11 57°, 0.00
- 2: C1-N2-C3-C4 -148°; C3-C4-C5-C6 -160°; C1-N2-C8-C9 -138°; N2-C8-C9-C10 -179°; C8-C9-C10-O11 -3°, 1.56
- 3: C1-N2-C3-C4 -7°; C3-C4-C5-C6 66°; C1-N2-C8-C9 -67°; N2-C8-C9-C10 -73°; C8-C9-C10-O11 -47°, 1.66
- 4: C1-N2-C3-C4 7°; C3-C4-C5-C6 74°; C1-N2-C8-C9 68°; N2-C8-C9-C10 -179°; C8-C9-C10-O11 96°, 1.97
- 5: C1-N2-C3-C4 -158°; C3-C4-C5-C6 67°; C1-N2-C8-C9 63°; N2-C8-C9-C10 62°; C8-C9-C10-O11 83°, 2.89

### CN(/C=C\[C@@H]1CO1)CCC(=O)O

- 1: C1-N2-C3-C4 -168°; C3-C4-C5-C6 155°; C1-N2-C8-C9 77°; N2-C8-C9-C10 177°; C8-C9-C10-O11 3°, 0.00
- 2: C1-N2-C3-C4 -162°; C3-C4-C5-C6 157°; C1-N2-C8-C9 -114°; N2-C8-C9-C10 73°; C8-C9-C10-O11 14°, 0.20
- 3: C1-N2-C3-C4 -172°; C3-C4-C5-C6 154°; C1-N2-C8-C9 79°; N2-C8-C9-C10 -82°; C8-C9-C10-O11 -17°, 0.30
- 4: C1-N2-C3-C4 -4°; C3-C4-C5-C6 135°; C1-N2-C8-C9 -70°; N2-C8-C9-C10 -177°; C8-C9-C10-O11 3°, 0.78